## Electron affinities of radicals, computed (isolated molecules, 298.15 K, machine-learned potential, ±2 kJ/mol)

radical: anion, electron affinity (kJ/mol)
[CH2]C(=O)C1CN(C)CCO1: [CH2-]C(=O)C1CN(C)CCO1, 178.7
[CH2]C(=O)OC1CCCC1[N+](=O)[O-]: [CH2-]C(=O)OC1CCCC1[N+](=O)[O-], 211.7
[S]c1cc2ccc(S)cc2o1: [S-]c1cc2ccc(S)cc2o1, 257.8
[C]#Cc1nccc(Cc2ccccc2)n1: [C-]#Cc1nccc(Cc2ccccc2)n1, 339.3